Effects of one substituent (computed, gas phase, 298.15 K, machine-learned potential, ±0.5 kcal/mol):

Bond dissociation enthalpy:

substituent: molecule | product | bond dissociation enthalpy (kcal/mol)
cyclopropyl: ClCCc1cccc(C2CC2)c1 | ClCCc1[c]ccc(C2CC2)c1 + [H] | 112.6
H: ClCCc1ccccc1 | ClCCc1[c]cccc1 + [H] | 112.7
methylsulfonyl: CS(=O)(=O)c1cccc(CCCl)c1 | CS(=O)(=O)c1cc[c]c(CCCl)c1 + [H] | 112.7
acetyl: CC(=O)c1cccc(CCCl)c1 | CC(=O)c1cc[c]c(CCCl)c1 + [H] | 112.7
formyl: O=Cc1cccc(CCCl)c1 | O=Cc1cc[c]c(CCCl)c1 + [H] | 112.8
methoxycarbonyl: COC(=O)c1cccc(CCCl)c1 | COC(=O)c1cc[c]c(CCCl)c1 + [H] | 112.8
vinyl: C=Cc1cccc(CCCl)c1 | C=Cc1cc[c]c(CCCl)c1 + [H] | 113.0
ethynyl: C#Cc1cccc(CCCl)c1 | C#Cc1cc[c]c(CCCl)c1 + [H] | 113.0
oxiranyl: ClCCc1cccc(C2CO2)c1 | ClCCc1[c]ccc(C2CO2)c1 + [H] | 113.0
nitro: O=[N+]([O-])c1cccc(CCCl)c1 | O=[N+]([O-])c1cc[c]c(CCCl)c1 + [H] | 113.3
bromo: ClCCc1cccc(Br)c1 | ClCCc1[c]ccc(Br)c1 + [H] | 113.4
methylthio: CSc1cccc(CCCl)c1 | CSc1cc[c]c(CCCl)c1 + [H] | 113.4
chloro: ClCCc1cccc(Cl)c1 | ClCCc1[c]ccc(Cl)c1 + [H] | 113.5
fluoro: Fc1cccc(CCCl)c1 | Fc1cc[c]c(CCCl)c1 + [H] | 113.7
dimethylamino: CN(C)c1cccc(CCCl)c1 | CN(C)c1cc[c]c(CCCl)c1 + [H] | 113.8

methylthio: CSCNC(=O)NCc1ccccc1 | CSCNC(=O)[N]Cc1ccccc1 + [H] | 101.5
tert-butyl: CC(C)(C)CNC(=O)NCc1ccccc1 | CC(C)(C)CNC(=O)[N]Cc1ccccc1 + [H] | 101.6
H: CNC(=O)NCc1ccccc1 | CNC(=O)[N]Cc1ccccc1 + [H] | 101.7
isopropyl: CC(C)CNC(=O)NCc1ccccc1 | CC(C)CNC(=O)[N]Cc1ccccc1 + [H] | 101.8
cyclopropyl: O=C(NCc1ccccc1)NCC1CC1 | O=C([N]Cc1ccccc1)NCC1CC1 + [H] | 101.9
aminomethyl: NCCNC(=O)NCc1ccccc1 | NCCNC(=O)[N]Cc1ccccc1 + [H] | 102.0
amino: NCNC(=O)NCc1ccccc1 | NCNC(=O)[N]Cc1ccccc1 + [H] | 102.2
vinyl: C=CCNC(=O)NCc1ccccc1 | C=CCNC(=O)[N]Cc1ccccc1 + [H] | 102.3
mercapto: O=C(NCS)NCc1ccccc1 | O=C([N]Cc1ccccc1)NCS + [H] | 102.3
methoxycarbonyl: COC(=O)CNC(=O)NCc1ccccc1 | COC(=O)CNC(=O)[N]Cc1ccccc1 + [H] | 102.7
methoxy: COCNC(=O)NCc1ccccc1 | COCNC(=O)[N]Cc1ccccc1 + [H] | 102.8
acetyl: CC(=O)CNC(=O)NCc1ccccc1 | CC(=O)CNC(=O)[N]Cc1ccccc1 + [H] | 102.8
carboxy: O=C(O)CNC(=O)NCc1ccccc1 | O=C(O)CNC(=O)[N]Cc1ccccc1 + [H] | 102.8
formyl: O=CCNC(=O)NCc1ccccc1 | O=CCNC(=O)[N]Cc1ccccc1 + [H] | 102.9
cyano: N#CCNC(=O)NCc1ccccc1 | N#CCNC(=O)[N]Cc1ccccc1 + [H] | 103.3
bromo: O=C(NCBr)NCc1ccccc1 | O=C([N]Cc1ccccc1)NCBr + [H] | 103.4
acetamido: CC(=O)NCNC(=O)NCc1ccccc1 | CC(=O)NCNC(=O)[N]Cc1ccccc1 + [H] | 103.6
hydroxy: O=C(NCO)NCc1ccccc1 | O=C([N]Cc1ccccc1)NCO + [H] | 103.7
methylsulfonyl: CS(=O)(=O)CNC(=O)NCc1ccccc1 | CS(=O)(=O)CNC(=O)[N]Cc1ccccc1 + [H] | 103.8
acetoxy: CC(=O)OCNC(=O)NCc1ccccc1 | CC(=O)OCNC(=O)[N]Cc1ccccc1 + [H] | 104.3

Deprotonation enthalpy:

substituent: molecule | product | deprotonation enthalpy (kcal/mol)
nitro: CC(=O)C(N)C(=O)NC[N+](=O)[O-] | CC(=O)[C-](N)C(=O)NC[N+](=O)[O-] | 333.1
bromo: CC(=O)C(N)C(=O)NCBr | CC(=O)[C-](N)C(=O)NCBr | 333.4
methylsulfonyl: CC(=O)C(N)C(=O)NCS(C)(=O)=O | CC(=O)[C-](N)C(=O)NCS(C)(=O)=O | 333.8
carbamoyl: CC(=O)C(N)C(=O)NCC(N)=O | CC(=O)[C-](N)C(=O)NCC(N)=O | 334.8
acetoxy: CC(=O)OCNC(=O)C(N)C(C)=O | CC(=O)OCNC(=O)[C-](N)C(C)=O | 337.1
trifluoromethyl: CC(=O)C(N)C(=O)NCC(F)(F)F | CC(=O)[C-](N)C(=O)NCC(F)(F)F | 337.3
acetamido: CC(=O)NCNC(=O)C(N)C(C)=O | CC(=O)NCNC(=O)[C-](N)C(C)=O | 337.5
hydroxy: CC(=O)C(N)C(=O)NCO | CC(=O)[C-](N)C(=O)NCO | 338.6
mercapto: CC(=O)C(N)C(=O)NCS | CC(=O)[C-](N)C(=O)NCS | 338.6
methoxy: COCNC(=O)C(N)C(C)=O | COCNC(=O)[C-](N)C(C)=O | 340.3
ethynyl: C#CCNC(=O)C(N)C(C)=O | C#CCNC(=O)[C-](N)C(C)=O | 341.5
acetyl: CC(=O)CNC(=O)C(N)C(C)=O | CC(=O)CNC(=O)[C-](N)C(C)=O | 341.6
phenyl: CC(=O)C(N)C(=O)NCc1ccccc1 | CC(=O)[C-](N)C(=O)NCc1ccccc1 | 341.8
methoxycarbonyl: COC(=O)CNC(=O)C(N)C(C)=O | COC(=O)CNC(=O)[C-](N)C(C)=O | 341.9
methylthio: CSCNC(=O)C(N)C(C)=O | CSCNC(=O)[C-](N)C(C)=O | 342.4
vinyl: C=CCNC(=O)C(N)C(C)=O | C=CCNC(=O)[C-](N)C(C)=O | 343.1
cyclopropyl: CC(=O)C(N)C(=O)NCC1CC1 | CC(=O)[C-](N)C(=O)NCC1CC1 | 343.6
ethyl: CCCNC(=O)C(N)C(C)=O | CCCNC(=O)[C-](N)C(C)=O | 344.3
dimethylamino: CC(=O)C(N)C(=O)NCN(C)C | CC(=O)[C-](N)C(=O)NCN(C)C | 345.7
aminomethyl: CC(=O)C(N)C(=O)NCCN | CC(=O)[C-](N)C(=O)NCCN | 345.8